Bonds broken and formed, calculated (isolated molecules, 298.15 K, bond dissociation enthalpies in kJ/mol, machine-learned potential, ±1.8 kJ/mol):

CC(CC#N)OO + [H][H] → CCCC#N + OO; broken C-O in CC(CC#N)OO 303.4, H-H in [H][H] 435.4; formed C-H in CCCC#N 419.3, O-H in OO 363.8; ΔH 738.8 - 783.1 = -44.3 kJ/mol